Distorted molecules, calculated positions (Å) and forces (kcal/mol/Å, ±0.2). Atoms in the order of the SMILES, hydrogens last

C=CC/C(C)=N\C

Energy above the relaxed shape: 66.8 kcal/mol

atom	x (Å)	y (Å)	z (Å)	Fx (kcal/mol/Å)	Fy (kcal/mol/Å)	Fz (kcal/mol/Å)
C1	-1.640	-0.072	-1.365	-121.9	13.4	41.1
C2	-1.746	-0.014	-0.074	-18.4	44.3	99.8
C3	-0.491	0.005	0.840	-202.8	18.4	161.7
C4	0.604	-0.420	0.220	233.9	36.5	-43.9
C5	1.097	-1.811	0.335	-61.0	-19.1	-103.3
N6	1.547	0.445	-0.209	-36.6	-31.2	-12.3
C7	1.194	1.878	-0.292	47.8	-26.4	80.8
H8	-0.828	-0.349	-1.776	133.0	-33.6	-73.9
H9	-2.551	-0.121	-1.877	-21.5	4.8	-26.9
H10	-2.750	0.241	0.470	44.4	-15.3	-27.5
H11	-0.814	-0.740	1.840	20.8	29.1	-65.7
H12	-0.473	0.947	1.568	8.0	-28.8	-52.8
H13	1.245	-2.207	1.257	3.5	-17.1	68.2
H14	1.923	-2.088	-0.306	7.8	15.2	-0.9
H15	0.221	-2.355	-0.162	21.6	-3.1	21.2
H16	0.220	1.971	-0.580	-57.2	17.7	-25.7
H17	1.914	2.460	-0.845	1.0	-4.2	-8.3
H18	1.250	2.228	0.800	-2.2	-0.6	-31.7

C[C@H](O)[C@@H](O)Oc1ccccc1

Energy above the relaxed shape: 188.9 kcal/mol

atom	x (Å)	y (Å)	z (Å)	Fx (kcal/mol/Å)	Fy (kcal/mol/Å)	Fz (kcal/mol/Å)
C1	-2.705	1.989	-1.115	-123.7	-7.3	-170.3
C2	-2.006	1.183	-0.161	-139.2	120.0	91.9
O3	-1.991	2.425	0.793	106.6	-81.3	93.3
C4	-0.801	0.776	-0.746	46.7	182.7	325.5
O5	-0.033	1.715	-0.959	125.0	142.5	-82.5
O6	-0.191	0.212	0.726	3.4	-5.8	-39.9
C7	0.887	-0.633	0.552	-67.1	-2.8	-23.8
C8	1.516	-0.802	-0.696	52.1	-20.7	26.0
C9	2.585	-1.830	-0.723	-109.8	58.1	69.9
C10	2.717	-2.606	0.374	52.3	-58.9	27.2
C11	1.871	-2.467	1.494	114.4	-106.0	76.4
C12	0.938	-1.542	1.626	53.6	16.8	-76.8
H13	-3.166	1.216	-1.969	23.2	35.5	37.8
H14	-2.262	2.734	-1.804	24.2	-14.1	20.1
H15	-3.653	2.558	-0.905	20.9	-23.6	23.5
H16	-2.798	0.613	0.379	35.5	-19.7	-18.0
H17	-1.385	2.027	1.658	-55.6	41.4	-76.3
H18	-1.001	0.024	-1.133	-29.4	-280.3	-192.9
H19	-0.011	2.595	-0.407	-29.0	-71.8	-23.9
H20	1.388	-0.038	-1.467	3.1	-13.3	4.2
H21	3.246	-2.020	-1.420	63.4	-5.3	-93.2
H22	3.642	-3.403	0.423	-59.8	47.6	-3.1
H23	2.385	-3.199	2.512	-54.4	49.9	-68.9
H24	0.398	-1.478	2.452	-56.6	16.5	73.8